Conformers, calculated (isolated molecules, atoms numbered as in the SMILES, hydrogens last, ±0.4 kJ/mol)

O=C(C[C@@H]1CC[C@@H]2SCC[C@H]2C1)c1ccccc1

| conformer | shape | ΔE (kJ/mol) |
| --- | --- | --- |
| 1 | O1-C2-C3-C4 4°; C2-C3-C4-C5 -164°; O1-C2-C13-C14 -2°; C3 on C4 axial; S8 on C7 equatorial; C10 on C11 equatorial | 0.0 |
| 2 | O1-C2-C3-C4 101°; C2-C3-C4-C5 -65°; O1-C2-C13-C14 -5°; C3 on C4 axial; S8 on C7 equatorial; C10 on C11 equatorial | 2.3 |
| 3 | O1-C2-C3-C4 53°; C2-C3-C4-C5 -174°; O1-C2-C13-C14 3°; C3 on C4 axial; S8 on C7 equatorial; C10 on C11 equatorial | 3.2 |
| 4 | O1-C2-C3-C4 87°; C2-C3-C4-C5 72°; O1-C2-C13-C14 -11°; C3 on C4 axial; S8 on C7 equatorial; C10 on C11 equatorial | 14.2 |
| 5 | O1-C2-C3-C4 10°; C2-C3-C4-C5 -173°; O1-C2-C13-C14 175° | 17.8 |

O=C(C[C@@H]1CC[C@H]2SCC[C@@H]2C1)c1ccccc1

| conformer | shape | ΔE (kJ/mol) |
| --- | --- | --- |
| 1 | O1-C2-C3-C4 8°; C2-C3-C4-C5 -166°; O1-C2-C13-C14 176°; C3 on C4 equatorial; S8 on C7 equatorial; C10 on C11 equatorial | 0.0 |
| 2 | O1-C2-C3-C4 11°; C2-C3-C4-C5 -167°; O1-C2-C13-C14 -7°; C3 on C4 equatorial; S8 on C7 equatorial; C10 on C11 equatorial | 0.1 |
| 3 | O1-C2-C3-C4 -11°; C2-C3-C4-C5 -69°; O1-C2-C13-C14 5°; C3 on C4 equatorial; S8 on C7 equatorial; C10 on C11 equatorial | 0.7 |
| 4 | O1-C2-C3-C4 -106°; C2-C3-C4-C5 -178°; O1-C2-C13-C14 10°; C3 on C4 equatorial; S8 on C7 equatorial; C10 on C11 equatorial | 1.6 |
| 5 | O1-C2-C3-C4 105°; C2-C3-C4-C5 -59°; O1-C2-C13-C14 -8°; C3 on C4 equatorial; S8 on C7 equatorial; C10 on C11 equatorial | 2.4 |